Electron affinities of radicals (computed, isolated molecules, 298.15 K, ±2 kJ/mol)

radical: anion | electron affinity (kJ/mol)
[NH]N1CCC(CO)CC1: [NH-]N1CCC(CO)CC1 | 26.1
NN1CCC(C[O])CC1: NN1CCC(C[O-])CC1 | 190.2